**Reaction enthalpies from bond strengths, calculated (isolated molecules, 298.15 K, bond dissociation enthalpies in kJ/mol, ±3 kJ/mol)**

C=COC(C=CCC(=O)O)c1ccc(C#N)cc1 + chloromethane, CCl -> methane, C + C=COC(Cl)(C=CCC(=O)O)c1ccc(C#N)cc1: ΔH -23.5 kJ/mol
  broken: H-C in C=COC(C=CCC(=O)O)c1ccc(C#N)cc1 336.5, C-Cl in chloromethane, CCl 349.7
  formed: H-C in methane, C 438.0, C-Cl in C=COC(Cl)(C=CCC(=O)O)c1ccc(C#N)cc1 271.7